Computed isomers (isolated molecules, 298.15 K, ±0.4 kcal/mol):

C14H15NO2:

{"isomer": "C=C(/C=C/C1CCC1)c1ccc([N+](=O)[O-])cc1", "relative_enthalpy_kcal_per_mol": 0.0}
{"isomer": "C=C(/C=C\\C1CCC1)c1ccc([N+](=O)[O-])cc1", "relative_enthalpy_kcal_per_mol": 2.1}

C4H7N5O2:

{"isomer": "C[C@H](C(N)=O)n1nnc(O)n1", "relative_enthalpy_kcal_per_mol": 0.0}
{"isomer": "COC(=O)n1cnnc1NN", "relative_enthalpy_kcal_per_mol": 15.5}
{"isomer": "COC(=O)c1nnnn1CN", "relative_enthalpy_kcal_per_mol": 16.8}
{"isomer": "CNc1nonc1NC(N)=O", "relative_enthalpy_kcal_per_mol": 20.5}
{"isomer": "O=C(CNO)Nc1nnc[nH]1", "relative_enthalpy_kcal_per_mol": 21.2}
{"isomer": "NC(=O)CNNc1cnno1", "relative_enthalpy_kcal_per_mol": 39.5}
{"isomer": "NCCc1nnc([N+](=O)[O-])[nH]1", "relative_enthalpy_kcal_per_mol": 62.1}
{"isomer": "CN(C[N+](=O)[O-])c1cnn[nH]1", "relative_enthalpy_kcal_per_mol": 81.3}